Deprotonation enthalpies of OC(O)(S)CC(F)F (calculated, gas phase, 298.15 K, machine-learned potential, ±1.9 kJ/mol)

ion formed         atom  deprotonation enthalpy (kJ/mol)
OC(O)([S-])CC(F)F  S     1384